Vibrations, computed (isolated molecules, harmonic):

CO[C@]1(C#N)CC[C@H](CO)CO1, C8H13NO3

Vibrational wavenumbers, cm⁻¹: 60, 98, 113, 125, 151, 173, 190, 217, 255, 289, 304, 345, 409, 420, 448, 486, 530, 556, 613, 631, 738, 829, 883, 917, 945, 998, 1009, 1043, 1071, 1097, 1112, 1117, 1162, 1176, 1189, 1190, 1216, 1237, 1243, 1274, 1317, 1331, 1358, 1380, 1395, 1406, 1422, 1426, 1479, 1482, 1494, 1502, 1509, 1516, 1521, 2293, 3008, 3018, 3027, 3038, 3042, 3064, 3084, 3092, 3114, 3123, 3147, 3164, 3846
Zero-point energy: 132.2 kcal/mol
Entropy at 298.15 K (vibrations below 60 cm^-1 counted as 60): 454.0 J/(mol K)
Rotational constants (GHz): 1.906, 0.548, 0.521

CO[C@]1(C#N)CC[C@@H](CO)CO1, C8H13NO3

Vibrational wavenumbers, cm⁻¹: 64, 93, 106, 135, 153, 159, 179, 232, 242, 287, 316, 373, 400, 412, 475, 489, 541, 560, 623, 683, 736, 828, 878, 927, 934, 975, 1004, 1034, 1071, 1086, 1103, 1116, 1141, 1172, 1190, 1192, 1223, 1243, 1254, 1269, 1279, 1314, 1354, 1378, 1393, 1401, 1411, 1462, 1478, 1486, 1496, 1502, 1510, 1521, 1526, 2292, 3009, 3038, 3041, 3048, 3053, 3065, 3070, 3098, 3114, 3124, 3144, 3165, 3864
Zero-point energy: 132.3 kcal/mol
Entropy at 298.15 K (vibrations below 60 cm^-1 counted as 60): 453.1 J/(mol K)
Rotational constants (GHz): 1.639, 0.621, 0.590

C=C[C@H](O/C=C/C#N)C(C)C, C9H13NO

Vibrational wavenumbers, cm⁻¹: 48, 60, 84, 107, 135, 193, 194, 219, 229, 257, 294, 336, 385, 413, 451, 486, 515, 536, 632, 685, 788, 868, 910, 936, 954, 968, 976, 993, 1004, 1019, 1055, 1126, 1174, 1201, 1211, 1249, 1295, 1310, 1319, 1334, 1355, 1369, 1397, 1408, 1426, 1464, 1496, 1499, 1511, 1522, 1676, 1695, 2275, 3016, 3032, 3033, 3041, 3106, 3111, 3132, 3140, 3141, 3160, 3204, 3238, 3244
Zero-point energy: 126.7 kcal/mol
Entropy at 298.15 K (vibrations below 60 cm^-1 counted as 60): 461.9 J/(mol K)
Rotational constants (GHz): 1.931, 0.574, 0.482

COP(OC)OCc1ccc(N)cc1, C9H14NO3P

Vibrational wavenumbers, cm⁻¹: 19, 33, 43, 53, 76, 107, 118, 138, 162, 211, 240, 272, 290, 311, 349, 384, 400, 416, 454, 487, 517, 577, 614, 652, 730, 760, 780, 784, 791, 830, 850, 860, 955, 972, 992, 1029, 1038, 1074, 1098, 1104, 1145, 1184, 1187, 1199, 1204, 1215, 1249, 1279, 1308, 1349, 1359, 1397, 1472, 1475, 1480, 1503, 1505, 1506, 1514, 1518, 1562, 1635, 1657, 1675, 3027, 3029, 3054, 3103, 3104, 3139, 3149, 3156, 3168, 3170, 3184, 3186, 3568, 3672
Zero-point energy: 142.8 kcal/mol
Entropy at 298.15 K (vibrations below 60 cm^-1 counted as 60): 528.6 J/(mol K)
Rotational constants (GHz): 1.464, 0.320, 0.300

C[Si](C)(C)c1cccc(OCc2nc(C(F)(F)F)no2)n1, C12H14F3N3O2Si

Vibrational wavenumbers, cm⁻¹: 22, 25, 33, 43, 62, 79, 89, 121, 128, 152, 164, 166, 172, 178, 190, 198, 216, 243, 262, 267, 309, 324, 374, 396, 418, 438, 444, 532, 561, 591, 608, 628, 637, 662, 680, 684, 704, 709, 749, 756, 769, 772, 774, 779, 816, 854, 865, 869, 907, 912, 945, 1002, 1005, 1007, 1018, 1052, 1088, 1108, 1158, 1202, 1205, 1209, 1242, 1265, 1284, 1288, 1290, 1296, 1318, 1344, 1393, 1440, 1454, 1456, 1459, 1462, 1466, 1470, 1473, 1478, 1489, 1582, 1618, 1627, 1630, 3027, 3028, 3028, 3078, 3108, 3111, 3112, 3113, 3116, 3118, 3136, 3188, 3202, 3221
Zero-point energy: 159.7 kcal/mol
Entropy at 298.15 K (vibrations below 60 cm^-1 counted as 60): 638.0 J/(mol K)
Rotational constants (GHz): 0.408, 0.219, 0.163

Clc1ccc(O[C@H]2CN[C@H]3CCCC[C@H]32)[nH]1, C12H17ClN2O

Vibrational wavenumbers, cm⁻¹: 21, 33, 63, 115, 146, 163, 180, 216, 222, 305, 311, 318, 352, 383, 393, 434, 473, 499, 582, 604, 614, 654, 665, 722, 728, 740, 782, 810, 816, 835, 865, 877, 918, 932, 959, 973, 998, 1011, 1014, 1054, 1061, 1066, 1073, 1102, 1110, 1136, 1156, 1172, 1180, 1224, 1243, 1250, 1263, 1285, 1289, 1305, 1333, 1339, 1348, 1362, 1365, 1375, 1388, 1397, 1400, 1416, 1429, 1470, 1482, 1484, 1493, 1497, 1510, 1510, 1552, 1628, 3006, 3015, 3021, 3027, 3035, 3035, 3058, 3063, 3078, 3079, 3084, 3087, 3114, 3267, 3280, 3528, 3687
Zero-point energy: 177.2 kcal/mol
Entropy at 298.15 K (vibrations below 60 cm^-1 counted as 60): 496.9 J/(mol K)
Rotational constants (GHz): 1.220, 0.211, 0.198